**Effects of one substituent, calculated (isolated molecules, 298.15 K, ±0.6 kcal/mol)**

Bond dissociation enthalpy:

substituent,molecule,product,bond dissociation enthalpy (kcal/mol)
acetamido,CCCCCCNC(C)=O,[CH2]CC + [CH2]CCNC(C)=O,89.1
formyl,CCCCCCC=O,[CH2]CC + [CH2]CCC=O,88.3
methylsulfonyl,CCCCCCS(C)(=O)=O,[CH2]CC + [CH2]CCS(C)(=O)=O,89.4
tert-butyl,CCCCCCC(C)(C)C,[CH2]CC + [CH2]CCC(C)(C)C,88.9
bromo,CCCCCCBr,[CH2]CC + [CH2]CCBr,89.2

substituent,molecule,product,bond dissociation enthalpy (kcal/mol)
4-cyanophenyl,N#Cc1ccc(C(O)CCCl)cc1,N#Cc1ccc(C(O)[CH]CCl)cc1 + [H],100.2
hydroxymethyl,OCC(O)CCCl,OCC(O)[CH]CCl + [H],98.7
dimethylphosphino,CP(C)C(O)CCCl,CP(C)C(O)[CH]CCl + [H],96.7
carboxymethyl,O=C(O)CC(O)CCCl,O=C(O)CC(O)[CH]CCl + [H],100.3
H,OCCCCl,OC[CH]CCl + [H],99.6

Proton affinity:

substituent,molecule,product,proton affinity (kcal/mol)
phenyl,C#CCOC(=O)Cc1ccccc1,C#CC[OH+]C(=O)Cc1ccccc1,185.7
bromo,C#CCOC(=O)CBr,C#CC[OH+]C(=O)CBr,176.2
fluoro,C#CCOC(=O)CF,C#CC[OH+]C(=O)CF,174.2
ethynyl,C#CCOC(=O)CC#C,C#CC[OH+]C(=O)CC#C,180.1
cyclopropyl,C#CCOC(=O)CC1CC1,C#CC[OH+]C(=O)CC1CC1,185.3